Bond dissociation enthalpies, calculated (isolated molecules, 298.15 K, ±2 kJ/mol):

CS(=O)(=O)c1cccnc1[N+](=O)[O-]

bond	radicals formed	bond dissociation enthalpy (kJ/mol)
C-S	[CH3] + O=[N+]([O-])c1ncccc1[S](=O)=O	308.7
C-S	C[S](=O)=O + O=[N+]([O-])c1[c]cccn1	328.6
C-H	[CH2]S(=O)(=O)c1cccnc1[N+](=O)[O-] + [H]	436.7
C-H	CS(=O)(=O)c1[c]ccnc1[N+](=O)[O-] + [H]	482.0
C-H	CS(=O)(=O)c1c[c]cnc1[N+](=O)[O-] + [H]	480.5
C-H	CS(=O)(=O)c1cc[c]nc1[N+](=O)[O-] + [H]	459.3
C-N	CS(=O)(=O)c1[c]nccc1 + O=[N+][O-]	259.2

CC(=O)CSCC#N

bond	radicals formed	bond dissociation enthalpy (kJ/mol)
C-C	[CH3] + N#CCSC[C]=O	355.6
C-C	C[C]=O + [CH2]SCC#N	324.5
C-S	[CH2]C(C)=O + N#CC[S]	295.0
C-S	CC(=O)C[S] + [CH2]C#N	277.0
C-C	[CH2]SCC(C)=O + [C]#N	466.2
C-H	[CH2]C(=O)CSCC#N + [H]	404.2
C-H	CC(=O)[CH]SCC#N + [H]	361.1
C-H	CC(=O)CS[CH]C#N + [H]	357.8